A relaxed molecule: calculated positions (Å); atoms in the order of the SMILES, hydrogens last

atom x y z
O1 3.126 0.148 0.996
C2 2.110 -0.517 0.915
C3 1.196 -0.572 2.079
C4 -0.046 -1.050 2.016
Br5 -1.215 -1.003 3.480
C6 1.785 -1.241 -0.376
C7 1.296 -0.256 -1.452
C8 -0.041 0.336 -1.100
C9 -1.214 -0.370 -1.368
C10 -2.450 0.119 -0.960
C11 -2.527 1.329 -0.277
C12 -1.366 2.046 -0.015
C13 -0.131 1.552 -0.425
H14 1.582 -0.128 2.987
H15 -0.500 -1.461 1.129
H16 2.714 -1.704 -0.707
H17 1.046 -2.026 -0.223
H18 1.227 -0.789 -2.400
H19 2.042 0.529 -1.566
H20 -1.157 -1.311 -1.903
H21 -3.349 -0.439 -1.177
H22 -3.486 1.710 0.043
H23 -1.418 2.990 0.510
H24 0.772 2.109 -0.209

Bonds of each atom but hydrogen, with their lengths:
O1: C2 1.217
C2: O1 1.217, C3 1.481, C6 1.515
C3: C2 1.481, C4 1.332, H14 1.082
C4: C3 1.332, Br5 1.874, H15 1.078
Br5: C4 1.874
C6: C2 1.515, C7 1.539, H16 1.089, H17 1.089
C7: C6 1.539, C8 1.504, H18 1.090, H19 1.089
C8: C7 1.504, C9 1.395, C13 1.394
C9: C8 1.395, C10 1.390, H20 1.084
C10: C9 1.390, C11 1.392, H21 1.080
C11: C10 1.392, C12 1.389, H22 1.080
C12: C11 1.389, C13 1.392, H23 1.081
C13: C8 1.394, C12 1.392, H24 1.083

Double bonds: O1=C2, C3=C4
Aromatic bonds: C8:C9, C8:C13, C9:C10, C10:C11, C11:C12, C12:C13

SMILES: O=C(/C=C/Br)CCc1ccccc1